# Reaction energies, computed (isolated molecules, 298.15 K, machine-learned potential, ±0.6 kcal/mol)

reaction: type | ΔH (kcal/mol) | Gibbs energy of reaction (kcal/mol) | log10 K
C=CC=C(C=O)C(=O)O + water, O -> O=CC(=CCCO)C(=O)O: addition of water to the C=C bond | -3.9 | 7.2 | -5.3
C=CC=C(C=O)C(=O)O + hydrogen chloride, Cl -> O=CC(=CCCCl)C(=O)O: addition of hydrogen chloride to the C=C bond | -10.6 | 0.0 | 0.0
C=CC=C(C=O)C(=O)O + methanol, CO -> C=CC=C(C=O)C(=O)OC + water, O: esterification with methanol | -2.6 | -2.4 | 1.8
C=CC=C(C=O)C(=O)O + hydrogen, [H][H] -> C=CCC(C=O)C(=O)O: hydrogenation of the C=C bond | -19.2 | -11.8 | 8.6
COCO + chlorine, ClCl -> COC(O)Cl + hydrogen chloride, Cl: chlorination of a saturated carbon | -34.3 | -33.8 | 24.8
COCO + chlorine, ClCl -> OCOCCl + hydrogen chloride, Cl: chlorination of a saturated carbon | -31.7 | -31.2 | 22.9
COCO -> methyl formate, COC=O + hydrogen, [H][H]: loss of hydrogen from the alcohol | 2.8 | -5.7 | 4.2
O=C(CO)N=CC1CO1 + methane, C -> C=NC(=O)CO + methyloxirane, CC1CO1: exchange of groups with methane | 7.6 | 5.5 | -4.0
O=C(CO)N=CC1CO1 -> O=CC(=O)N=CC1CO1 + hydrogen, [H][H]: loss of hydrogen from the alcohol | 26.1 | 17.0 | -12.5
O=C(CO)N=CC1CO1 + methane, C -> CC(=O)N=CC1CO1 + methanol, CO: exchange of groups with methane | 5.9 | 3.4 | -2.5
O=C(CO)N=CC1CO1 + hydrogen, [H][H] -> O=C(CO)NCC1CO1: hydrogenation of the C=N bond | -34.5 | -25.7 | 18.8